Geometry (calculated, isolated molecules, Å, at the energy minimum)

29
C9H18NP
C 1.02 2.57 -0.97
H 0.43 -3.02 2.29
C -0.88 0.03 -0.21
C -0.17 -2.30 2.84
C -0.26 1.98 -1.52
H -1.12 2.41 -1.00
H -1.50 -3.93 0.86
H -2.69 -3.79 2.17
H 1.36 1.28 0.71
H 1.59 -0.34 -1.44
P -1.57 -1.66 1.82
H 0.46 -1.46 3.15
H 2.76 3.69 -1.38
N -0.34 0.54 -1.36
H 0.93 0.25 -2.97
H -3.06 -3.13 0.57
H 2.20 2.84 0.80
C 1.85 3.25 -1.76
H 0.46 2.73 1.09
C 1.28 2.35 0.49
C 0.68 -0.24 -2.03
H 1.64 3.39 -2.82
C -0.68 -1.19 0.33
C -2.26 -3.29 1.30
H -0.57 -2.78 3.73
H -0.35 2.22 -2.58
H -1.57 0.71 0.28
H 0.30 -1.23 -2.25
H 0.02 -1.89 -0.13

Structure: C=C(C)CN(C)/C=C/P(C)C

40
C11H21N3O3S2
S -2.26 2.74 -0.22
C 3.43 0.39 0.07
H 4.32 -0.74 -1.52
C 0.22 -0.33 -0.56
C 3.77 -0.93 -0.60
N -0.34 1.00 -0.41
H 3.14 0.24 1.12
H 2.39 -2.17 -1.75
C -2.49 2.60 -1.96
H -1.10 2.08 2.06
H -3.14 1.75 -2.16
H -2.96 3.53 -2.27
C 1.67 -2.09 0.32
H 1.47 -0.00 -2.31
H 1.32 -3.09 0.07
H -2.49 0.57 3.32
C -1.27 -2.58 -0.30
N -1.44 1.17 1.75
C -0.78 -1.98 1.02
H 4.35 -1.59 0.04
H -1.54 -1.32 1.43
H -2.34 -2.77 -0.29
O -1.25 3.74 0.04
H 0.74 -0.52 1.52
C -1.55 1.15 0.31
H 2.36 -2.20 1.16
C 2.37 -1.47 -0.91
H 0.38 1.66 -0.13
H -3.32 1.62 2.36
C 1.59 -0.20 -1.25
H 4.22 1.14 0.02
S -0.89 -1.36 -1.59
N -2.69 0.83 2.36
O 2.32 0.89 -0.68
H -0.59 -2.76 1.75
H -0.75 -3.51 -0.53
C 0.48 -1.19 0.70
H -1.52 2.47 -2.43
H -2.27 0.38 0.03
O -3.55 2.88 0.41

Structure: CS(=O)(=O)[C@H](NN)N[C@]12SCC[C@H]1C[C@@H]1CCO[C@@H]12